## Isomers (computed, gas phase, 298.15 K)

### C13H13F3OS (±0.03 eV)

{"isomer": "C=CCCOC(=S)Cc1ccc(C(F)(F)F)cc1", "enthalpy_above_the_lowest_of_these_ev": 0.516}
{"isomer": "FC(F)(F)O[C@H]1SCC[C@H]1/C=C/c1ccccc1", "enthalpy_above_the_lowest_of_these_ev": 0.000}

### C7H4F3N5O4 (±0.013 eV)

{"isomer": "N#C[C@H](CO)O[C@](C#N)(OC(F)(F)F)c1nnon1", "enthalpy_above_the_lowest_of_these_ev": 0.049}
{"isomer": "N#C[C@H](CO)O[C@@](C#N)(OC(F)(F)F)c1nnon1", "enthalpy_above_the_lowest_of_these_ev": 0.000}

### C12H15N (±0.01 eV)

{"isomer": "C=C(C)/C=N\\CCc1ccccc1", "enthalpy_above_the_lowest_of_these_ev": 0.284}
{"isomer": "C=C(C)/C=N/CCc1ccccc1", "enthalpy_above_the_lowest_of_these_ev": 0.000}

### C3H7NS2 (±0.007 eV)

{"isomer": "CS/C=N\\CS", "enthalpy_above_the_lowest_of_these_ev": 0.085}
{"isomer": "CS/C=N/CS", "enthalpy_above_the_lowest_of_these_ev": 0.000}

### C8H14OS (±0.009 eV)

{"isomer": "C=C[C@H](CC)S/C=C\\OC", "enthalpy_above_the_lowest_of_these_ev": 0.089}
{"isomer": "C=C[C@H](CC)S/C=C/OC", "enthalpy_above_the_lowest_of_these_ev": 0.000}

### C18H25N2OP (±0.014 eV)

{"isomer": "C#Cc1cccc(P(C)C)c1C(=O)N[C@H]1CCCC[C@@H]1CN", "enthalpy_above_the_lowest_of_these_ev": 0.227}
{"isomer": "C#Cc1cccc(P(C)C)c1C(=O)N[C@H]1CCCC[C@H]1CN", "enthalpy_above_the_lowest_of_these_ev": 0.000}